## Electron affinities of radicals, calculated (isolated molecules, 298.15 K, ±3 kJ/mol)

radical: anion | electron affinity (kJ/mol)
CS[CH]C(=O)Nc1cccc(C(C)C)c1: CS[CH-]C(=O)Nc1cccc(C(C)C)c1 | 202
CSCC(=O)[N]c1cccc(C(C)C)c1: CSCC(=O)[N-]c1cccc(C(C)C)c1 | 279